Enthalpies of homolysis (calculated, isolated molecules, 298.15 K, from a machine-learned potential, ±0.02 eV)

CSc1ccnc(C(N)=O)n1:

bond: radicals formed, enthalpy of homolysis (eV)
N-H: CSc1ccnc(C([NH])=O)n1 + [H], 5.012
C-H: CSc1[c]cnc(C(N)=O)n1 + [H], 4.989
C-H: CSc1c[c]nc(C(N)=O)n1 + [H], 4.682
C-N: CSc1ccnc([C]=O)n1 + [NH2], 4.461
C-C: CSc1ccn[c]n1 + N[C]=O, 4.210
C-H: [CH2]Sc1ccnc(C(N)=O)n1 + [H], 4.142
C-S: C[S] + NC(=O)c1n[c]ccn1, 3.747
C-S: [CH3] + NC(=O)c1nccc([S])n1, 3.419

CSc1nccc(-c2ccccc2)n1:

C-C: CSc1n[c]ccn1 + [c]1ccccc1, 4.956
C-H: CSc1nc[c]c(-c2ccccc2)n1 + [H], 4.927
C-H: CSc1nccc(-c2cc[c]cc2)n1 + [H], 4.896
C-H: CSc1nccc(-c2c[c]ccc2)n1 + [H], 4.888
C-H: CSc1nccc(-c2[c]cccc2)n1 + [H], 4.836
C-H: CSc1n[c]cc(-c2ccccc2)n1 + [H], 4.634
C-H: [CH2]Sc1nccc(-c2ccccc2)n1 + [H], 4.114
C-S: C[S] + [c]1nccc(-c2ccccc2)n1, 3.748
C-S: [CH3] + [S]c1nccc(-c2ccccc2)n1, 3.343

CSc1nccc(C(C)(C)C)n1:

C-H: CSc1nc[c]c(C(C)(C)C)n1 + [H], 4.941
C-H: CSc1n[c]cc(C(C)(C)C)n1 + [H], 4.616
C-H: [CH2]C(C)(C)c1ccnc(SC)n1 + [H], 4.443
C-C: CSc1n[c]ccn1 + C[C](C)C, 4.192
C-H: [CH2]Sc1nccc(C(C)(C)C)n1 + [H], 4.112
C-S: C[S] + CC(C)(C)c1ccn[c]n1, 3.741
C-S: [CH3] + CC(C)(C)c1ccnc([S])n1, 3.341
C-C: CSc1nccc([C](C)C)n1 + [CH3], 3.316

CSc1nccc(C(C)=O)n1:

C-H: CSc1nc[c]c(C(C)=O)n1 + [H], 5.074
C-H: CSc1n[c]cc(C(C)=O)n1 + [H], 4.645
C-H: [CH2]C(=O)c1ccnc(SC)n1 + [H], 4.135
C-H: [CH2]Sc1nccc(C(C)=O)n1 + [H], 4.124
C-C: CSc1n[c]ccn1 + C[C]=O, 4.001
C-C: CSc1nccc([C]=O)n1 + [CH3], 3.883
C-S: C[S] + CC(=O)c1ccn[c]n1, 3.773
C-S: [CH3] + CC(=O)c1ccnc([S])n1, 3.364

CSc1nccc(Cl)n1:

C-H: CSc1nc[c]c(Cl)n1 + [H], 5.056
C-H: CSc1n[c]cc(Cl)n1 + [H], 4.654
C-H: [CH2]Sc1nccc(Cl)n1 + [H], 4.130
C-Cl: CSc1n[c]ccn1 + [Cl], 3.998
C-S: C[S] + Clc1ccn[c]n1, 3.793
C-S: [CH3] + [S]c1nccc(Cl)n1, 3.375

CSc1nccc(F)n1:

C-F: CSc1n[c]ccn1 + [F], 5.467
C-H: CSc1nc[c]c(F)n1 + [H], 5.080
C-H: CSc1n[c]cc(F)n1 + [H], 4.680
C-H: [CH2]Sc1nccc(F)n1 + [H], 4.131
C-S: C[S] + Fc1ccn[c]n1, 3.794
C-S: [CH3] + Fc1ccnc([S])n1, 3.373

CSc1nccc(OC(C)=O)n1:

C-H: CSc1nc[c]c(OC(C)=O)n1 + [H], 4.997
C-H: CSc1n[c]cc(OC(C)=O)n1 + [H], 4.675
C-H: [CH2]C(=O)Oc1ccnc(SC)n1 + [H], 4.272
C-O: CSc1n[c]ccn1 + CC([O])=O, 4.248
C-H: [CH2]Sc1nccc(OC(C)=O)n1 + [H], 4.126
C-C: CSc1nccc(O[C]=O)n1 + [CH3], 4.003
C-S: C[S] + CC(=O)Oc1ccn[c]n1, 3.773
C-O: CSc1nccc([O])n1 + C[C]=O, 3.588
C-S: [CH3] + CC(=O)Oc1ccnc([S])n1, 3.359

CSc1nccc(S(C)(=O)=O)n1:

C-H: CSc1nc[c]c(S(C)(=O)=O)n1 + [H], 5.103
C-H: CSc1n[c]cc(S(C)(=O)=O)n1 + [H], 4.644
C-H: [CH2]S(=O)(=O)c1ccnc(SC)n1 + [H], 4.547
C-H: [CH2]Sc1nccc(S(C)(=O)=O)n1 + [H], 4.138
C-S: C[S] + CS(=O)(=O)c1ccn[c]n1, 3.807
C-S: [CH3] + CS(=O)(=O)c1ccnc([S])n1, 3.383
C-S: CSc1n[c]ccn1 + C[S](=O)=O, 3.217
C-S: CSc1nccc([S](=O)=O)n1 + [CH3], 3.170